**Effects of one substituent, calculated (isolated molecules, 298.15 K, ±2 kJ/mol)**

Bond dissociation enthalpy

substituent	molecule	product	bond dissociation enthalpy (kJ/mol)
tert-butyl	CC(C)(C)CNC(=O)NCBr	CC(C)(C)CNC(=O)[N]CBr + [H]	431.5
ethyl	CCCNC(=O)NCBr	CCCNC(=O)[N]CBr + [H]	432.8
H	CNC(=O)NCBr	CNC(=O)[N]CBr + [H]	433.3
vinyl	C=CCNC(=O)NCBr	C=CCNC(=O)[N]CBr + [H]	434.4
methoxy	COCNC(=O)NCBr	COCNC(=O)[N]CBr + [H]	435.3
carbamoyl	NC(=O)CNC(=O)NCBr	NC(=O)CNC(=O)[N]CBr + [H]	435.4
methoxycarbonyl	COC(=O)CNC(=O)NCBr	COC(=O)CNC(=O)[N]CBr + [H]	436.7
trifluoromethyl	O=C(NCBr)NCC(F)(F)F	O=C([N]CBr)NCC(F)(F)F + [H]	436.8
hydroxymethyl	O=C(NCBr)NCCO	O=C([N]CBr)NCCO + [H]	437.6
hydroxy	O=C(NCO)NCBr	O=C([N]CBr)NCO + [H]	438.0
bromo	O=C(NCBr)NCBr	O=C([N]CBr)NCBr + [H]	438.3
acetoxy	CC(=O)OCNC(=O)NCBr	CC(=O)OCNC(=O)[N]CBr + [H]	439.3

substituent	molecule	product	bond dissociation enthalpy (kJ/mol)
dimethylamino	CN(C)C(C=O)NC(=O)c1ccccc1	CN(C)C(C=O)[N]C(=O)c1ccccc1 + [H]	451.8
ethyl	CCC(C=O)NC(=O)c1ccccc1	CCC(C=O)[N]C(=O)c1ccccc1 + [H]	452.1
cyano	N#CC(C=O)NC(=O)c1ccccc1	N#CC(C=O)[N]C(=O)c1ccccc1 + [H]	452.3
isopropyl	CC(C)C(C=O)NC(=O)c1ccccc1	CC(C)C(C=O)[N]C(=O)c1ccccc1 + [H]	452.7
trifluoromethyl	O=CC(NC(=O)c1ccccc1)C(F)(F)F	O=CC([N]C(=O)c1ccccc1)C(F)(F)F + [H]	454.3
fluoro	O=CC(F)NC(=O)c1ccccc1	O=CC(F)[N]C(=O)c1ccccc1 + [H]	454.9
ethynyl	C#CC(C=O)NC(=O)c1ccccc1	C#CC(C=O)[N]C(=O)c1ccccc1 + [H]	455.2
hydroxymethyl	O=CC(CO)NC(=O)c1ccccc1	O=CC(CO)[N]C(=O)c1ccccc1 + [H]	456.1
formyl	O=CC(C=O)NC(=O)c1ccccc1	O=CC(C=O)[N]C(=O)c1ccccc1 + [H]	459.4
phenyl	O=CC(NC(=O)c1ccccc1)c1ccccc1	O=CC([N]C(=O)c1ccccc1)c1ccccc1 + [H]	459.9
acetyl	CC(=O)C(C=O)NC(=O)c1ccccc1	CC(=O)C(C=O)[N]C(=O)c1ccccc1 + [H]	461.4
carbamoyl	NC(=O)C(C=O)NC(=O)c1ccccc1	NC(=O)C(C=O)[N]C(=O)c1ccccc1 + [H]	463.5

Proton affinity

substituent	molecule	product	proton affinity (kJ/mol)
nitro	O=[N+]([O-])c1cnc(Br)cn1	O=[N+]([O-])c1cnc(Br)c[nH+]1	808.3
hydroxy	Oc1cnc(Br)cn1	Oc1cnc(Br)c[nH+]1	846.2
formyl	O=Cc1cnc(Br)cn1	O=Cc1cnc(Br)c[nH+]1	847.9
carboxy	O=C(O)c1cnc(Br)cn1	O=C(O)c1cnc(Br)c[nH+]1	856.0
mercapto	Sc1cnc(Br)cn1	Sc1cnc(Br)c[nH+]1	856.8
H	Brc1cnccn1	Brc1c[nH+]ccn1	858.6
carbamoyl	NC(=O)c1cnc(Br)cn1	NC(=O)c1cnc(Br)c[nH+]1	860.5
methoxy	COc1cnc(Br)cn1	COc1cnc(Br)c[nH+]1	866.6
acetyl	CC(=O)c1cnc(Br)cn1	CC(=O)c1cnc(Br)c[nH+]1	867.3
vinyl	C=Cc1cnc(Br)cn1	C=Cc1cnc(Br)c[nH+]1	875.4
methoxycarbonyl	COC(=O)c1cnc(Br)cn1	COC(=O)c1cnc(Br)c[nH+]1	878.7
phenyl	Brc1cnc(-c2ccccc2)cn1	Brc1c[nH+]c(-c2ccccc2)cn1	892.6